Conformers, computed (gas phase, atoms numbered as in the SMILES, hydrogens last, from a machine-learned potential, ±0.4 kJ/mol):

CCN1CC[C@H](S(C)(=O)=O)C1

conformer	shape	relative energy (kJ/mol)
1	C1-C2-N3-C4 175°; C5-C6-S7-C8 -63°	0.0
2	C1-C2-N3-C4 67°; C5-C6-S7-C8 -63°	0.4
3	C1-C2-N3-C4 -176°; C5-C6-S7-C8 70°	3.0
4	C1-C2-N3-C4 -177°; C5-C6-S7-C8 -176°	3.3
5	C1-C2-N3-C4 -176°; C5-C6-S7-C8 -55°	7.5

CS(=O)(=O)[C@H]1C[C@H](C#N)OC1=O

conformer	shape	relative energy (kJ/mol)
1	C1-S2-C5-C6 -176°	0.0
2	C1-S2-C5-C6 -179°	4.3
3	C1-S2-C5-C6 -83°	18.6
4	C1-S2-C5-C6 74°	20.1
5	C1-S2-C5-C6 61°	25.8

CS(=O)(=O)[C@H]1C[C@@H](C#N)OC1=O

conformer	shape	relative energy (kJ/mol)
1	C1-S2-C5-C6 -179°	0.0
2	C1-S2-C5-C6 -179°	1.4
3	C1-S2-C5-C6 -82°	10.2
4	C1-S2-C5-C6 59°	21.0
5	C1-S2-C5-C6 69°	22.9